Calculated geometry (isolated molecules, Å, at the energy minimum)

15
C4H5N3O3
C -1.596 -0.435 0.502
H 2.907 1.444 -1.224
H 2.362 0.366 0.755
H -0.639 1.525 0.365
N 1.971 1.071 -1.153
O -3.712 -1.199 0.873
O -3.334 0.950 0.903
C 0.516 -0.399 0.085
N -2.994 -0.219 0.782
C 1.933 -0.010 -0.174
H 2.485 -0.911 -0.452
O -1.195 -1.697 0.376
H 1.721 0.725 -2.070
N 0.170 -1.664 0.101
C -0.596 0.454 0.332
SMILES: NCc1cc([N+](=O)[O-])on1